## Bond lengths and angles, calculated (isolated molecules, atoms numbered as in the SMILES, hydrogens last)

### c1onc2c1[C@H]1CCCCN[C@H]21

| bond | length (Å) |
| --- | --- |
| C1:O2 | 1.362 |
| O2:N3 | 1.418 |
| N3:C4 | 1.300 |
| C4:C5 | 1.409 |
| C5-C6 | 1.525 |
| C6-C7 | 1.513 |
| C7-C8 | 1.542 |
| C8-C9 | 1.540 |
| C9-C10 | 1.542 |
| C10-N11 | 1.464 |
| N11-C12 | 1.431 |
| C5:C1 | 1.349 |
| C12-C6 | 1.585 |
| C12-C4 | 1.523 |

| angle | value (degrees) |
| --- | --- |
| O2-C1-C5 | 108.7 |
| C1-O2-N3 | 110.4 |
| O2-N3-C4 | 102.1 |
| N3-C4-C5 | 115.3 |
| N3-C4-C12 | 150.8 |
| C5-C4-C12 | 93.5 |
| C4-C5-C6 | 92.4 |
| C4-C5-C1 | 103.5 |
| C6-C5-C1 | 163.6 |
| C5-C6-C7 | 125.8 |
| C5-C6-C12 | 86.8 |
| C7-C6-C12 | 115.4 |
| C6-C7-C8 | 110.0 |
| C7-C8-C9 | 116.3 |

### OCc1nc(Cc2cncnc2SC/C=N/O)n[nH]1

| bond | length (Å) |
| --- | --- |
| O1-C2 | 1.418 |
| C2-C3 | 1.488 |
| C3:N4 | 1.318 |
| N4:C5 | 1.364 |
| C5-C6 | 1.492 |
| C6-C7 | 1.506 |
| C7:C8 | 1.385 |
| C8:N9 | 1.338 |
| N9:C10 | 1.327 |
| C10:N11 | 1.334 |
| N11:C12 | 1.333 |
| C12-S13 | 1.755 |
| S13-C14 | 1.811 |
| C14-C15 | 1.488 |
| C15=N16 | 1.273 |
| N16-O17 | 1.402 |
| C5:N18 | 1.322 |
| N18:N19 | 1.354 |
| N19:C3 | 1.338 |
| C12:C7 | 1.403 |

| angle | value (degrees) |
| --- | --- |
| O1-C2-C3 | 106.8 |
| C2-C3-N4 | 126.8 |
| C2-C3-N19 | 123.0 |
| N4-C3-N19 | 110.2 |
| C3-N4-C5 | 102.6 |
| N4-C5-C6 | 123.2 |
| N4-C5-N18 | 114.9 |
| C6-C5-N18 | 121.8 |
| C5-C6-C7 | 111.3 |
| C6-C7-C8 | 120.6 |
| C6-C7-C12 | 124.0 |
| C8-C7-C12 | 115.4 |
| C7-C8-N9 | 123.9 |
| C8-N9-C10 | 115.0 |

### COCC(OC)(OC)c1cccs1

| bond | length (Å) |
| --- | --- |
| C1-O2 | 1.415 |
| O2-C3 | 1.401 |
| C3-C4 | 1.539 |
| C4-O5 | 1.411 |
| O5-C6 | 1.421 |
| C4-O7 | 1.400 |
| O7-C8 | 1.420 |
| C4-C9 | 1.506 |
| C9:C10 | 1.368 |
| C10:C11 | 1.420 |
| C11:C12 | 1.367 |
| C12:S13 | 1.710 |
| S13:C9 | 1.715 |

| angle | value (degrees) |
| --- | --- |
| C1-O2-C3 | 114.9 |
| O2-C3-C4 | 114.6 |
| C3-C4-O5 | 102.4 |
| C3-C4-O7 | 112.8 |
| C3-C4-C9 | 113.0 |
| O5-C4-O7 | 112.1 |
| O5-C4-C9 | 111.4 |
| O7-C4-C9 | 105.4 |
| C4-O5-C6 | 114.5 |
| C4-O7-C8 | 115.2 |
| C4-C9-C10 | 127.0 |
| C4-C9-S13 | 121.6 |
| C10-C9-S13 | 111.4 |
| C9-C10-C11 | 112.7 |

### CC(=O)c1ccc(CC#N)cc1

| bond | length (Å) |
| --- | --- |
| C1-C2 | 1.507 |
| C2=O3 | 1.214 |
| C2-C4 | 1.496 |
| C4:C5 | 1.398 |
| C5:C6 | 1.383 |
| C6:C7 | 1.398 |
| C7-C8 | 1.514 |
| C8-C9 | 1.461 |
| C9#N10 | 1.156 |
| C7:C11 | 1.389 |
| C11:C12 | 1.393 |
| C12:C4 | 1.392 |

| angle | value (degrees) |
| --- | --- |
| C1-C2-O3 | 121.1 |
| C1-C2-C4 | 118.5 |
| O3-C2-C4 | 120.4 |
| C2-C4-C5 | 118.5 |
| C2-C4-C12 | 122.4 |
| C5-C4-C12 | 119.1 |
| C4-C5-C6 | 120.3 |
| C5-C6-C7 | 120.5 |
| C6-C7-C8 | 118.2 |
| C6-C7-C11 | 119.4 |
| C8-C7-C11 | 122.5 |
| C7-C8-C9 | 113.7 |
| C8-C9-N10 | 179.0 |
| C7-C11-C12 | 120.1 |